**Conformers (calculated, isolated molecules, atoms numbered as in the SMILES, hydrogens last, ±0.1 kcal/mol)**

**CC(=O)NCC(=O)N(C)CC1CCC1**

conformer,shape,energy above the lowest (kcal/mol)
1,C1-C2-N4-C5 179°; C2-N4-C5-C6 -177°; N4-C5-C6-O7 -2°; C5-C6-N8-C9 -7°; C6-N8-C10-C11 99°,0.00
2,C1-C2-N4-C5 -180°; C2-N4-C5-C6 -177°; N4-C5-C6-O7 -3°; C5-C6-N8-C9 -178°; C6-N8-C10-C11 -91°,0.16
3,C1-C2-N4-C5 177°; C2-N4-C5-C6 -171°; N4-C5-C6-O7 -1°; C5-C6-N8-C9 179°; C6-N8-C10-C11 -108°,0.17
4,C1-C2-N4-C5 179°; C2-N4-C5-C6 -176°; N4-C5-C6-O7 0°; C5-C6-N8-C9 8°; C6-N8-C10-C11 -83°,0.18

**C=C=CC[C@H]1CO1**

conformer,shape,energy above the lowest (kcal/mol)
1,C2-C3-C4-C5 -119°; C3-C4-C5-C6 -142°,0.00
2,C2-C3-C4-C5 121°; C3-C4-C5-C6 -26°,0.05
3,C2-C3-C4-C5 114°; C3-C4-C5-C6 92°,0.27
4,C2-C3-C4-C5 -115°; C3-C4-C5-C6 97°,0.50
5,C2-C3-C4-C5 119°; C3-C4-C5-C6 -148°,0.83

**CS[C@]1([C@H](O)c2cnco2)CCCC[C@H]1F**

conformer,shape,energy above the lowest (kcal/mol)
1,C1-S2-C3-C4 90°; S2-C3-C4-O5 58°; C3-C4-O5-H21 -63°; C3-C4-C6-C7 -86°; S2 on C3 axial; C4 on C3 equatorial; F16 on C15 axial,0.00
2,C1-S2-C3-C4 -86°; S2-C3-C4-O5 -168°; C3-C4-O5-H21 -56°; C3-C4-C6-C7 -111°; S2 on C3 axial; C4 on C3 equatorial; F16 on C15 axial,0.87
3,C1-S2-C3-C4 -88°; S2-C3-C4-O5 49°; C3-C4-O5-H21 -68°; C3-C4-C6-C7 -112°; S2 on C3 axial; C4 on C3 equatorial; F16 on C15 axial,1.87
4,C1-S2-C3-C4 92°; S2-C3-C4-O5 61°; C3-C4-O5-H21 177°; C3-C4-C6-C7 98°; S2 on C3 axial; C4 on C3 equatorial; F16 on C15 axial,1.90